## Calculated conformers (isolated molecules, atoms numbered as in the SMILES, hydrogens last, ±0.1 kcal/mol)

### C#C/C(O)=C\C(=O)CC(F)(F)F

conformer	shape	relative energy (kcal/mol)
1	C2-C3-O4-H14 0°; C3-C5-C6-O7 1°; C5-C6-C8-C9 73°; C6-C8-C9-F10 55°	0.00
2	C2-C3-O4-H14 1°; C3-C5-C6-O7 -180°; C5-C6-C8-C9 -180°; C6-C8-C9-F10 62°	0.82
3	C2-C3-O4-H14 1°; C3-C5-C6-O7 176°; C5-C6-C8-C9 -90°; C6-C8-C9-F10 177°	0.86
4	C2-C3-O4-H14 180°; C3-C5-C6-O7 -180°; C5-C6-C8-C9 180°; C6-C8-C9-F10 -61°	1.39

### C#C/C(O)=C\C(=O)CC1CCC1

conformer	shape	relative energy (kcal/mol)
1	C2-C3-O4-H14 0°; C3-C5-C6-O7 -3°; C5-C6-C8-C9 -176°; C6-C8-C9-C10 174°	0.00
2	C2-C3-O4-H14 0°; C3-C5-C6-O7 -178°; C5-C6-C8-C9 177°; C6-C8-C9-C10 -70°	0.29
3	C2-C3-O4-H14 -1°; C3-C5-C6-O7 178°; C5-C6-C8-C9 -80°; C6-C8-C9-C10 -68°	0.60
4	C2-C3-O4-H14 0°; C3-C5-C6-O7 1°; C5-C6-C8-C9 85°; C6-C8-C9-C10 -72°	0.67
5	C2-C3-O4-H14 0°; C3-C5-C6-O7 4°; C5-C6-C8-C9 177°; C6-C8-C9-C10 -172°	0.77

### C#C/C(O)=C/C(=O)CCC#N

conformer	shape	relative energy (kcal/mol)
1	C2-C3-O4-H13 180°; C3-C5-C6-O7 0°; C5-C6-C8-C9 180°; C6-C8-C9-C10 180°; hydrogen bond O4-H···O7 1.68 Å	0.00
2	C2-C3-O4-H13 -179°; C3-C5-C6-O7 0°; C5-C6-C8-C9 163°; C6-C8-C9-C10 -69°; hydrogen bond O4-H···O7 1.67 Å	0.71
3	C2-C3-O4-H13 -180°; C3-C5-C6-O7 0°; C5-C6-C8-C9 168°; C6-C8-C9-C10 -70°; hydrogen bond O4-H···O7 1.68 Å	0.72